Computed conformers (gas phase, atoms numbered as in the SMILES, hydrogens last, ±0.4 kJ/mol):

CC(C)(C)[C@H]1C[C@@H](C(N)=O)CCC1=O

conformer: shape, ΔE (kJ/mol)
- 1: C1-C2-C5-C6 178°; C6-C7-C8-N9 -116°; C7-C8-N9-H28 1°, 0.0
- 2: C1-C2-C5-C6 179°; C6-C7-C8-N9 -106°; C7-C8-N9-H28 1°, 0.1
- 3: C1-C2-C5-C6 48°; C6-C7-C8-N9 -101°; C7-C8-N9-H28 179°, 7.5

CC(=O)N[C@H]1Cc2onnc2C[C@H]1[C@@H](O)[C@H]1CCNCCCN1

- 1: C1-C2-N4-C5 175°; C2-N4-C5-C6 137°; C12-C13-C14-O15 143°; C13-C14-O15-H35 157°; C13-C14-C16-C17 59°; hydrogen bond N4-H···O15 2.11 Å; hydrogen bond O15-H···N23 1.95 Å, 0.0
- 2: C1-C2-N4-C5 -178°; C2-N4-C5-C6 76°; C12-C13-C14-O15 -164°; C13-C14-O15-H35 65°; C13-C14-C16-C17 171°; hydrogen bond N4-H···O15 2.04 Å, 17.2
- 3: C1-C2-N4-C5 170°; C2-N4-C5-C6 73°; C12-C13-C14-O15 -96°; C13-C14-O15-H35 -64°; C13-C14-C16-C17 -75°; hydrogen bond N4-H···N23 1.93 Å; hydrogen bond N23-H···N19 2.17 Å, 19.0
- 4: C1-C2-N4-C5 -171°; C2-N4-C5-C6 75°; C12-C13-C14-O15 56°; C13-C14-O15-H35 63°; C13-C14-C16-C17 53°; hydrogen bond N23-H···O15 2.24 Å, 20.0
- 5: C1-C2-N4-C5 180°; C2-N4-C5-C6 144°; C12-C13-C14-O15 57°; C13-C14-O15-H35 93°; C13-C14-C16-C17 49°; hydrogen bond O15-H···O3 2.05 Å, 24.2

CC(=O)N[C@H]1Cc2onnc2C[C@@H]1[C@H](O)[C@H]1CCNCCCN1

- 1: C1-C2-N4-C5 -175°; C2-N4-C5-C6 74°; C12-C13-C14-O15 -178°; C13-C14-O15-H35 -173°; C13-C14-C16-C17 48°; hydrogen bond O15-H···N23 2.10 Å; hydrogen bond N23-H···N19 2.17 Å, 0.0
- 2: C1-C2-N4-C5 -180°; C2-N4-C5-C6 157°; C12-C13-C14-O15 -101°; C13-C14-O15-H35 -174°; C13-C14-C16-C17 54°; hydrogen bond O15-H···N23 2.13 Å; hydrogen bond N23-H···N19 2.15 Å, 4.6
- 3: C1-C2-N4-C5 173°; C2-N4-C5-C6 75°; C12-C13-C14-O15 163°; C13-C14-O15-H35 -167°; C13-C14-C16-C17 59°; hydrogen bond N4-H···O15 1.92 Å; hydrogen bond O15-H···N23 2.10 Å, 7.8
- 4: C1-C2-N4-C5 -168°; C2-N4-C5-C6 -65°; C12-C13-C14-O15 -139°; C13-C14-O15-H35 -90°; C13-C14-C16-C17 -56°; hydrogen bond O15-H···N23 2.03 Å, 26.3
- 5: C1-C2-N4-C5 -173°; C2-N4-C5-C6 77°; C12-C13-C14-O15 72°; C13-C14-O15-H35 61°; C13-C14-C16-C17 -179°, 28.8

COC(=O)CC(=O)[C@H](O)P(C)C

- 1: C1-O2-C3-O4 1°; O2-C3-C5-C6 -160°; C3-C5-C6-O7 68°; C5-C6-C8-O9 -173°; C6-C8-O9-H19 -7°; hydrogen bond O9-H···O7 2.00 Å, 0.0
- 2: C1-O2-C3-O4 0°; O2-C3-C5-C6 160°; C3-C5-C6-O7 -103°; C5-C6-C8-O9 -171°; C6-C8-O9-H19 -6°; hydrogen bond O9-H···O7 2.00 Å, 0.1
- 3: C1-O2-C3-O4 3°; O2-C3-C5-C6 66°; C3-C5-C6-O7 26°; C5-C6-C8-O9 -170°; C6-C8-O9-H19 -7°; hydrogen bond O9-H···O7 1.99 Å, 1.1
- 4: C1-O2-C3-O4 -4°; O2-C3-C5-C6 -28°; C3-C5-C6-O7 97°; C5-C6-C8-O9 -170°; C6-C8-O9-H19 -7°; hydrogen bond O9-H···O7 1.99 Å, 1.9
- 5: C1-O2-C3-O4 -1°; O2-C3-C5-C6 36°; C3-C5-C6-O7 -115°; C5-C6-C8-O9 -169°; C6-C8-O9-H19 -9°; hydrogen bond O9-H···O7 2.00 Å, 4.3

CS(=O)(=O)[C@H]1CCOCCCO1

- 1: C1-S2-C5-C6 179°, 0.0
- 2: C1-S2-C5-C6 -68°, 0.8
- 3: C1-S2-C5-C6 -69°, 6.2
- 4: C1-S2-C5-C6 -172°, 11.0

O=CCSSCCO

- 1: O1-C2-C3-S4 -103°; C2-C3-S4-S5 54°; C3-S4-S5-C6 79°; S4-S5-C6-C7 -106°; S5-C6-C7-O8 67°; hydrogen bond O8-H···O1 1.95 Å, 0.0
- 2: O1-C2-C3-S4 -102°; C2-C3-S4-S5 48°; C3-S4-S5-C6 86°; S4-S5-C6-C7 -65°; S5-C6-C7-O8 -59°; hydrogen bond O8-H···O1 2.04 Å, 3.6
- 3: O1-C2-C3-S4 -114°; C2-C3-S4-S5 73°; C3-S4-S5-C6 -90°; S4-S5-C6-C7 -64°; S5-C6-C7-O8 -60°, 10.5
- 4: O1-C2-C3-S4 -127°; C2-C3-S4-S5 60°; C3-S4-S5-C6 84°; S4-S5-C6-C7 68°; S5-C6-C7-O8 61°, 11.6
- 5: O1-C2-C3-S4 -105°; C2-C3-S4-S5 103°; C3-S4-S5-C6 -76°; S4-S5-C6-C7 115°; S5-C6-C7-O8 -58°; hydrogen bond O8-H···O1 1.91 Å, 14.6